**Electron affinities of radicals (computed, gas phase, 298.15 K, from a machine-learned potential, ±0.5 kcal/mol)**

radical: anion | electron affinity (kcal/mol)
O=C([CH]C(F)(F)F)N=Cc1ccncc1: O=C([CH-]C(F)(F)F)N=Cc1ccncc1 | 74.7
[CH2]C(=O)NC=CO: [CH2-]C(=O)NC=CO | 47.8
CC(=O)[N]C=CO: CC(=O)[N-]C=CO | 54.5
CC(=O)NC=C[O]: CC(=O)NC=C[O-] | 43.0
[NH]CCOCBr: [NH-]CCOCBr | 28.6
COCOC(=O)[N]CC(F)(F)F: COCOC(=O)[N-]CC(F)(F)F | 78.5
CCOC(=O)C=C[N]C(C)=O: CCOC(=O)C=C[N-]C(C)=O | 70.1
[CH2]C(=O)NC=CC(=O)OCC: [CH2-]C(=O)NC=CC(=O)OCC | 52.2
[C]#Cc1cc(C)on1: [C-]#Cc1cc(C)on1 | 80.3
[C]#CCCNC(=O)CN: [C-]#CCCNC(=O)CN | 78.8
C#CCC[N]C(=O)CN: C#CCC[N-]C(=O)CN | 68.1
C#CCCNC(=O)[CH]N: C#CCCNC(=O)[CH-]N | 26.4